Conformers (calculated, isolated molecules, atoms numbered as in the SMILES, hydrogens last, from a machine-learned potential, ±0.4 kJ/mol):

CC(C)/C=C\CC(C)(C)C:

conformer: shape | relative energy (kJ/mol)
1: C1-C2-C4-C5 -114°; C4-C5-C6-C7 -106°; C5-C6-C7-C8 -58° | 0.00
2: C1-C2-C4-C5 65°; C4-C5-C6-C7 125°; C5-C6-C7-C8 -61° | 15.24
3: C1-C2-C4-C5 -15°; C4-C5-C6-C7 -110°; C5-C6-C7-C8 -59° | 16.49
4: C1-C2-C4-C5 -10°; C4-C5-C6-C7 120°; C5-C6-C7-C8 177° | 17.88

CC(C)/C=C\CCN:

1: C1-C2-C4-C5 113°; C4-C5-C6-C7 106°; C5-C6-C7-N8 -65°; C6-C7-N8-H22 62° | 0.00
2: C1-C2-C4-C5 113°; C4-C5-C6-C7 107°; C5-C6-C7-N8 -63°; C6-C7-N8-H22 -62° | 1.26
3: C1-C2-C4-C5 112°; C4-C5-C6-C7 106°; C5-C6-C7-N8 177°; C6-C7-N8-H22 -57° | 4.94
4: C1-C2-C4-C5 -115°; C4-C5-C6-C7 95°; C5-C6-C7-N8 60°; C6-C7-N8-H22 174° | 5.02
5: C1-C2-C4-C5 114°; C4-C5-C6-C7 105°; C5-C6-C7-N8 178°; C6-C7-N8-H22 178° | 5.13

CC(C)/C=C/CS(C)(=O)=O:

1: C1-C2-C4-C5 121°; C4-C5-C6-S7 118°; C5-C6-S7-C8 -63° | 0.00
2: C1-C2-C4-C5 2°; C4-C5-C6-S7 -117°; C5-C6-S7-C8 64° | 0.64
3: C1-C2-C4-C5 119°; C4-C5-C6-S7 93°; C5-C6-S7-C8 57° | 5.11
4: C1-C2-C4-C5 117°; C4-C5-C6-S7 107°; C5-C6-S7-C8 175° | 5.50
5: C1-C2-C4-C5 -2°; C4-C5-C6-S7 90°; C5-C6-S7-C8 57° | 5.89

CC(C)/C=C/Cc1ccc(Cl)cc1:

1: C1-C2-C4-C5 119°; C4-C5-C6-C7 0°; C5-C6-C7-C8 89° | 0.00
2: C1-C2-C4-C5 -122°; C4-C5-C6-C7 116°; C5-C6-C7-C8 123° | 0.05
3: C1-C2-C4-C5 117°; C4-C5-C6-C7 -119°; C5-C6-C7-C8 -124° | 0.08
4: C1-C2-C4-C5 -124°; C4-C5-C6-C7 -119°; C5-C6-C7-C8 -137° | 1.35
5: C1-C2-C4-C5 -121°; C4-C5-C6-C7 2°; C5-C6-C7-C8 -90° | 1.68

CC(C)/C=C\Cc1ccc(Cl)cc1:

1: C1-C2-C4-C5 117°; C4-C5-C6-C7 112°; C5-C6-C7-C8 -62° | 0.00
2: C1-C2-C4-C5 -116°; C4-C5-C6-C7 -111°; C5-C6-C7-C8 79° | 0.64
3: C1-C2-C4-C5 -130°; C4-C5-C6-C7 -68°; C5-C6-C7-C8 134° | 2.29
4: C1-C2-C4-C5 131°; C4-C5-C6-C7 83°; C5-C6-C7-C8 65° | 2.82

CC(C)/C=C/Cc1ccccc1:

1: C1-C2-C4-C5 -119°; C4-C5-C6-C7 0°; C5-C6-C7-C8 89° | 0.00
2: C1-C2-C4-C5 -116°; C4-C5-C6-C7 121°; C5-C6-C7-C8 117° | 0.29
3: C1-C2-C4-C5 1°; C4-C5-C6-C7 -121°; C5-C6-C7-C8 69° | 1.53
4: C1-C2-C4-C5 3°; C4-C5-C6-C7 2°; C5-C6-C7-C8 89° | 1.67
5: C1-C2-C4-C5 120°; C4-C5-C6-C7 -122°; C5-C6-C7-C8 77° | 2.08